**Effects of one substituent, computed (isolated molecules, 298.15 K, ±0.02 eV)**

Addition of hydrogen cyanide to the carbonyl group with C#N

substituent	molecule	product	reaction enthalpy (eV)
silyl	NC(=O)CCC(=O)[SiH3]	N#CC(O)([SiH3])CCC(N)=O	-0.733
aminomethyl	NCC(=O)CCC(N)=O	N#CC(O)(CN)CCC(N)=O	-0.585
methyl	CC(=O)CCC(N)=O	CC(O)(C#N)CCC(N)=O	-0.542
4-(trifluoromethyl)phenyl	NC(=O)CCC(=O)c1ccc(C(F)(F)F)cc1	N#CC(O)(CCC(N)=O)c1ccc(C(F)(F)F)cc1	-0.469
cyclopropyl	NC(=O)CCC(=O)C1CC1	N#CC(O)(CCC(N)=O)C1CC1	-0.434

Bond dissociation enthalpy

substituent	molecule	product	bond dissociation enthalpy (eV)
tert-butyl	CC(C)(C)c1ccccc1Cc1ccccc1	CC(C)(C)c1[c]cccc1Cc1ccccc1 + [H]	4.754
ethyl	CCc1ccccc1Cc1ccccc1	CCc1[c]cccc1Cc1ccccc1 + [H]	4.865
aminomethyl	NCc1ccccc1Cc1ccccc1	NCc1[c]cccc1Cc1ccccc1 + [H]	4.868
bromo	Brc1ccccc1Cc1ccccc1	Brc1[c]cccc1Cc1ccccc1 + [H]	4.927
chloro	Clc1ccccc1Cc1ccccc1	Clc1[c]cccc1Cc1ccccc1 + [H]	4.950

Loss of water

substituent	molecule	product	reaction enthalpy (eV)
methoxy	CC#CC(O)COC	CC#CC=COC + O	0.113
formyl	CC#CC(O)CC=O	CC#CC=CC=O + O	0.169
acetyl	CC#CC(O)CC(C)=O	CC#CC=CC(C)=O + O	0.259
carboxy	CC#CC(O)CC(=O)O	CC#CC=CC(=O)O + O	0.265
H	CC#CC(C)O	C=CC#CC + O	0.358